Acidities of CONC(N)=O, computed (isolated molecules, 298.15 K, ±0.018 eV)

ion formed: atom | deprotonation enthalpy (eV)
- CO[N-]C(N)=O: N | 15.413
- CONC([NH-])=O: N | 15.566